**Computed enthalpies of isomers (isolated molecules, 298.15 K)**

**C13H17ClF2N2O2S (±1.3 kJ/mol)**

| isomer | relative enthalpy (kJ/mol) |
| --- | --- |
| CSc1cnnc(C(=O)O[C@](C)(C[C@H](C)CCl)C(F)F)c1 | 0 |
| CSc1cnnc(C(=O)O[C@](C)(C[C@@H](C)CCl)C(F)F)c1 | 3 |

**C5H13NOSi (±1.5 kJ/mol)**

| isomer | relative enthalpy (kJ/mol) |
| --- | --- |
| C[Si](C)(C)C(=O)CN | 0 |
| CC(=O)C[SiH2]N(C)C | 23 |
| CCCNC(=O)C[SiH3] | 25 |
| CC(=O)[C@H](CN)C[SiH3] | 85 |
| C=C(C)C[C@](N)(O)[SiH3] | 142 |
| C/[N+]([O-])=C/[Si](C)(C)C | 142 |
| C[C@H](N=O)[Si](C)(C)C | 156 |
| N[C@](O)([SiH3])CC1CC1 | 176 |
| COCN(C)/C=C/[SiH3] | 195 |
| CC(C)/C(C[SiH3])=N/O | 201 |
| NC[C@H](C[SiH3])[C@H]1CO1 | 208 |
| CC(C)C/C([SiH3])=N/O | 218 |

**C11H10O2 (±1 kJ/mol)**

| isomer | relative enthalpy (kJ/mol) |
| --- | --- |
| COc1ccc(/C=C/C=C=O)cc1 | 0 |
| COc1ccc(/C=C\C=C=O)cc1 | 5 |

**C4H8BNO3 (±1.7 kJ/mol)**

| isomer | relative enthalpy (kJ/mol) |
| --- | --- |
| C/C(=C/C(N)=O)B(O)O | 0 |
| N#CC[C@H](O)CB(O)O | 46 |
| C[C@](O)(C#N)CB(O)O | 52 |
| N#CCC[C@H](O)B(O)O | 68 |

**C8H16N2O3 (±2 kJ/mol)**

| isomer | relative enthalpy (kJ/mol) |
| --- | --- |
| CC(C)(C)CNC(=O)NCC(=O)O | 0 |
| CC(C)CNC(=O)[C@H](CN)C(=O)O | 21 |
| CC[C@H](CN)C(=O)NCOC(C)=O | 56 |
| COCC[C@H](CC(N)=O)NC(C)=O | 68 |
| CC[C@H](C(=O)NCCN)C(=O)OC | 84 |
| CC(=O)OCNC(=O)[C@H](C)N(C)C | 98 |
| CO/C(CCCO)=N/CNC(C)=O | 159 |
| CO/C(CNC(C)=O)=N/CCCO | 163 |

**C7H11NO3 (±0.9 kJ/mol)**

| isomer | relative enthalpy (kJ/mol) |
| --- | --- |
| C=C(C)/C=N/OC(=O)CCO | 0 |
| C=C(C)/C=N\OC(=O)CCO | 19 |

**C10H8FN (±0.9 kJ/mol)**

| isomer | relative enthalpy (kJ/mol) |
| --- | --- |
| N#Cc1cccc(/C=C/CF)c1 | 0 |
| N#Cc1cccc(/C=C\CF)c1 | 9 |

**C13H25FN4O (±1.2 kJ/mol)**

| isomer | relative enthalpy (kJ/mol) |
| --- | --- |
| CC(C)[C@H]1O[C@H](CN2CCCN2)N[C@H]2C[C@H](F)N[C@H]21 | 0 |
| CC(C)[C@H]1O[C@H](CN2CCCN2)N[C@@H]2C[C@H](F)N[C@@H]21 | 11 |
| CC(C)[C@H]1O[C@H](CN2CCCN2)N[C@H]2C[C@@H](F)N[C@@H]21 | 21 |
| CC(C)[C@H]1O[C@H](CN2CCCN2)N[C@H]2C[C@H](F)N[C@@H]21 | 29 |